Tautomeric equilibria, computed (isolated molecules, 298.15 K, ±0.4 kcal/mol):

tautomer A: tautomer B, ΔH (A to B) (kcal/mol), ΔG (A to B) (kcal/mol), B at equilibrium (%)
CC=NC(S)=NP(C)C: C=CNC(=S)NP(C)C, -11.2, -10.6, >99
CC=NC(=S)NP(C)C: C=CNC(=S)NP(C)C, -1.7, -1.4, 91
C=CN=C(S)NP(C)C: C=CNC(=S)NP(C)C, -11.9, -11.6, >99
C=CNC(S)=NP(C)C: C=CNC(=S)NP(C)C, -10.0, -9.6, >99
N=C=NC=[N+]([O-])O: N=C=NC[N+](=O)[O-], -8.7, -9.0, >99
OC(O)=CC#CCF: O=C(O)CC#CCF, -16.1, -16.2, >99
C=CN(C)COC(=C)O: C=CN(C)COC(C)=O, -26.2, -26.5, >99